**Calculated tautomeric equilibria (gas phase, 298.15 K, machine-learned potential, ±3 kJ/mol)**

{"tautomer_a": "CC(C)(C)C1CCC(=O)C(C(=O)O)C1", "tautomer_b": "CC(C)(C)C1CCC(O)=C(C(=O)O)C1", "delta_h_a_to_b_kj_per_mol": -14.3, "delta_g_a_to_b_kj_per_mol": -12.8}
{"tautomer_a": "CC(C)(C)C1CCC(=O)C(C(=O)O)C1", "tautomer_b": "CC(C)(C)C1CC=C(O)C(C(=O)O)C1", "delta_h_a_to_b_kj_per_mol": 36.0, "delta_g_a_to_b_kj_per_mol": 36.3}
{"tautomer_a": "CC(C)(C)C1CCC(=O)C(C(=O)O)C1", "tautomer_b": "CC(C)(C)C1CC=C(O)C(=C(O)O)C1", "delta_h_a_to_b_kj_per_mol": 107.0, "delta_g_a_to_b_kj_per_mol": 105.8}
{"tautomer_a": "CC(C)(C)C1CCC(=O)C(C(F)(F)F)C1", "tautomer_b": "CC(C)(C)C1CCC(O)=C(C(F)(F)F)C1", "delta_h_a_to_b_kj_per_mol": 25.7, "delta_g_a_to_b_kj_per_mol": 26.6}
{"tautomer_a": "CC(C)(C)C1CCC(=O)C(C(F)(F)F)C1", "tautomer_b": "CC(C)(C)C1CC=C(O)C(C(F)(F)F)C1", "delta_h_a_to_b_kj_per_mol": 36.3, "delta_g_a_to_b_kj_per_mol": 37.0}
{"tautomer_a": "CC(C)(C)C1CCC(=O)C(C(N)=O)C1", "tautomer_b": "CC(C)(C)C1CCC(=O)C(C(=N)O)C1", "delta_h_a_to_b_kj_per_mol": 53.2, "delta_g_a_to_b_kj_per_mol": 55.9}
{"tautomer_a": "CC(C)(C)C1CCC(=O)C(C(N)=O)C1", "tautomer_b": "CC(C)(C)C1CC=C(O)C(C(=N)O)C1", "delta_h_a_to_b_kj_per_mol": 91.3, "delta_g_a_to_b_kj_per_mol": 94.7}
{"tautomer_a": "CC(C)(C)C1CCC(=O)C(C(N)=O)C1", "tautomer_b": "CC(C)(C)C1CC=C(O)C(C(N)=O)C1", "delta_h_a_to_b_kj_per_mol": 35.6, "delta_g_a_to_b_kj_per_mol": 37.1}
{"tautomer_a": "CC(C)(C)C1CCC(=O)C(C(N)=O)C1", "tautomer_b": "CC(C)(C)C1CC=C(O)C(=C(N)O)C1", "delta_h_a_to_b_kj_per_mol": 110.0, "delta_g_a_to_b_kj_per_mol": 111.1}
{"tautomer_a": "CC(C)(C)C1CCC(=O)C(C=O)C1", "tautomer_b": "CC(C)(C)C1CC=C(O)C(=CO)C1", "delta_h_a_to_b_kj_per_mol": 41.9, "delta_g_a_to_b_kj_per_mol": 45.1}
{"tautomer_a": "CC(C)(C)C1CCC(=O)C(C=O)C1", "tautomer_b": "CC(C)(C)C1CCC(O)=C(C=O)C1", "delta_h_a_to_b_kj_per_mol": -20.2, "delta_g_a_to_b_kj_per_mol": -15.5}
{"tautomer_a": "CC(C)(C)C1CCC(=O)C(C=O)C1", "tautomer_b": "CC(C)(C)C1CCC(=O)C(=CO)C1", "delta_h_a_to_b_kj_per_mol": -15.8, "delta_g_a_to_b_kj_per_mol": -11.9}
{"tautomer_a": "CC(C)(C)C1CCC(=O)C(C=O)C1", "tautomer_b": "CC(C)(C)C1CC=C(O)C(C=O)C1", "delta_h_a_to_b_kj_per_mol": 33.0, "delta_g_a_to_b_kj_per_mol": 34.1}
{"tautomer_a": "CC(C)(C)C1CCC(=O)C(CN)C1", "tautomer_b": "CC(C)(C)C1CC=C(O)C(CN)C1", "delta_h_a_to_b_kj_per_mol": 31.7, "delta_g_a_to_b_kj_per_mol": 34.1}
{"tautomer_a": "CC(C)(C)C1CCC(=O)C(CN)C1", "tautomer_b": "CC(C)(C)C1CCC(O)=C(CN)C1", "delta_h_a_to_b_kj_per_mol": 25.3, "delta_g_a_to_b_kj_per_mol": 26.7}
{"tautomer_a": "CC(C)(C)C1CCC(=O)C(S(C)(=O)=O)C1", "tautomer_b": "CC(C)(C)C1CCC(O)=C(S(C)(=O)=O)C1", "delta_h_a_to_b_kj_per_mol": 8.9, "delta_g_a_to_b_kj_per_mol": 11.1}
{"tautomer_a": "CC(C)(C)C1CCC(=O)C(S(C)(=O)=O)C1", "tautomer_b": "CC(C)(C)C1CC=C(O)C(S(C)(=O)=O)C1", "delta_h_a_to_b_kj_per_mol": 28.8, "delta_g_a_to_b_kj_per_mol": 30.4}